## Electron affinities of radicals, computed (isolated molecules, 298.15 K, ±1.9 kJ/mol)

| radical | anion | electron affinity (kJ/mol) |
| --- | --- | --- |
| CC([S])CCC(N)=O | CC([S-])CCC(N)=O | 256 |
| CC(S)C[CH]C(N)=O | CC(S)C[CH-]C(N)=O | 178 |
| CC(S)CCC([NH])=O | CC(S)CCC([NH-])=O | 299 |
| CC([S])CCC1CC1 | CC([S-])CCC1CC1 | 212 |
| CC([S])CCCO | CC([S-])CCCO | 246 |
| CC(S)CCC[O] | CC(S)CCC[O-] | 198 |